# Enthalpies of homolysis, computed (isolated molecules, 298.15 K, from a machine-learned potential, ±1.9 kJ/mol)

## CC(C)(C)CCC(Br)CF

| bond | radicals formed | enthalpy of homolysis (kJ/mol) |
| --- | --- | --- |
| C-C | methyl radical ([CH3]) + C[C](C)CCC(Br)CF | 364 |
| C-C | tert-butyl radical (C[C](C)C) + [CH2]CC(Br)CF | 361 |
| C-C | [CH2]C(C)(C)C + [CH2]C(Br)CF | 368 |
| C-C | [CH2]CC(C)(C)C + FC[CH]Br | 377 |
| C-Br | CC(C)(C)CC[CH]CF + bromine atom ([Br]) | 301 |
| C-C | CC(C)(C)CC[CH]Br + [CH2]F | 381 |
| C-F | [CH2]C(Br)CCC(C)(C)C + fluorine atom ([F]) | 462 |
| C-H | [CH2]C(C)(C)CCC(Br)CF + hydrogen atom ([H]) | 427 |
| C-H | CC(C)(C)[CH]CC(Br)CF + hydrogen atom ([H]) | 417 |
| C-H | CC(C)(C)C[CH]C(Br)CF + hydrogen atom ([H]) | 401 |
| C-H | CC(C)(C)CC[C](Br)CF + hydrogen atom ([H]) | 412 |
| C-H | CC(C)(C)CCC(Br)[CH]F + hydrogen atom ([H]) | 416 |

## CC(C)C(Br)CCC(=O)O

| bond | radicals formed | enthalpy of homolysis (kJ/mol) |
| --- | --- | --- |
| C-C | methyl radical ([CH3]) + C[CH]C(Br)CCC(=O)O | 357 |
| C-C | isopropyl radical (C[CH]C) + O=C(O)CC[CH]Br | 366 |
| C-Br | CC(C)[CH]CCC(=O)O + bromine atom ([Br]) | 302 |
| C-C | CC(C)[CH]Br + [CH2]CC(=O)O | 374 |
| C-C | [CH2]C(Br)C(C)C + [CH2]C(=O)O | 355 |
| C-C | [CH2]CC(Br)C(C)C + O=[C]O | 393 |
| C-O | CC(C)C(Br)CC[C]=O + hydroxyl radical ([OH]) | 458 |
| C-H | [CH2]C(C)C(Br)CCC(=O)O + hydrogen atom ([H]) | 425 |
| C-H | C[C](C)C(Br)CCC(=O)O + hydrogen atom ([H]) | 388 |
| C-H | CC(C)[C](Br)CCC(=O)O + hydrogen atom ([H]) | 408 |
| C-H | CC(C)C(Br)[CH]CC(=O)O + hydrogen atom ([H]) | 407 |
| C-H | CC(C)C(Br)C[CH]C(=O)O + hydrogen atom ([H]) | 395 |
| O-H | CC(C)C(Br)CCC([O])=O + hydrogen atom ([H]) | 459 |

## CC(C)CCC(Br)C1CC1

| bond | radicals formed | enthalpy of homolysis (kJ/mol) |
| --- | --- | --- |
| C-C | methyl radical ([CH3]) + C[CH]CCC(Br)C1CC1 | 370 |
| C-C | isopropyl radical (C[CH]C) + [CH2]CC(Br)C1CC1 | 366 |
| C-C | [CH2]C(C)C + [CH2]C(Br)C1CC1 | 366 |
| C-C | [CH2]CC(C)C + Br[CH]C1CC1 | 366 |
| C-Br | CC(C)CC[CH]C1CC1 + bromine atom ([Br]) | 294 |
| C-C | CC(C)CC[CH]Br + [CH]1CC1 | 413 |
| C-H | [CH2]C(C)CCC(Br)C1CC1 + hydrogen atom ([H]) | 425 |
| C-H | C[C](C)CCC(Br)C1CC1 + hydrogen atom ([H]) | 408 |
| C-H | CC(C)[CH]CC(Br)C1CC1 + hydrogen atom ([H]) | 415 |
| C-H | CC(C)C[CH]C(Br)C1CC1 + hydrogen atom ([H]) | 400 |
| C-H | CC(C)CC[C](Br)C1CC1 + hydrogen atom ([H]) | 403 |
| C-H | CC(C)CCC(Br)[C]1CC1 + hydrogen atom ([H]) | 437 |
| C-H | CC(C)CCC(Br)C1[CH]C1 + hydrogen atom ([H]) | 456 |

## CCC(Br)C(=O)OC

| bond | radicals formed | enthalpy of homolysis (kJ/mol) |
| --- | --- | --- |
| C-C | methyl radical ([CH3]) + [CH2]C(Br)C(=O)OC | 368 |
| C-C | ethyl radical ([CH2]C) + COC(=O)[CH]Br | 352 |
| C-Br | CC[CH]C(=O)OC + bromine atom ([Br]) | 262 |
| C-C | CC[CH]Br + CO[C]=O | 375 |
| C-O | CCC(Br)[C]=O + methoxy radical (C[O]) | 415 |
| C-O | CCC(Br)C([O])=O + methyl radical ([CH3]) | 370 |
| C-H | [CH2]CC(Br)C(=O)OC + hydrogen atom ([H]) | 425 |
| C-H | C[CH]C(Br)C(=O)OC + hydrogen atom ([H]) | 400 |
| C-H | CC[C](Br)C(=O)OC + hydrogen atom ([H]) | 382 |
| C-H | [CH2]OC(=O)C(Br)CC + hydrogen atom ([H]) | 417 |

## CCC(Br)C(C)=O

| bond | radicals formed | enthalpy of homolysis (kJ/mol) |
| --- | --- | --- |
| C-C | methyl radical ([CH3]) + [CH2]C(Br)C(C)=O | 369 |
| C-C | ethyl radical ([CH2]C) + CC(=O)[CH]Br | 340 |
| C-Br | CC[CH]C(C)=O + bromine atom ([Br]) | 258 |
| C-C | CC[CH]Br + acetyl radical (C[C]=O) | 338 |
| C-C | CCC(Br)[C]=O + methyl radical ([CH3]) | 354 |
| C-H | [CH2]CC(Br)C(C)=O + hydrogen atom ([H]) | 424 |
| C-H | C[CH]C(Br)C(C)=O + hydrogen atom ([H]) | 398 |
| C-H | CC[C](Br)C(C)=O + hydrogen atom ([H]) | 370 |
| C-H | [CH2]C(=O)C(Br)CC + hydrogen atom ([H]) | 402 |

## CCC(Br)C(C)C

| bond | radicals formed | enthalpy of homolysis (kJ/mol) |
| --- | --- | --- |
| C-C | methyl radical ([CH3]) + [CH2]C(Br)C(C)C | 368 |
| C-C | ethyl radical ([CH2]C) + CC(C)[CH]Br | 370 |
| C-Br | CC[CH]C(C)C + bromine atom ([Br]) | 302 |
| C-C | CC[CH]Br + isopropyl radical (C[CH]C) | 366 |
| C-C | C[CH]C(Br)CC + methyl radical ([CH3]) | 355 |
| C-H | [CH2]CC(Br)C(C)C + hydrogen atom ([H]) | 426 |
| C-H | C[CH]C(Br)C(C)C + hydrogen atom ([H]) | 401 |
| C-H | CC[C](Br)C(C)C + hydrogen atom ([H]) | 407 |
| C-H | CCC(Br)[C](C)C + hydrogen atom ([H]) | 388 |
| C-H | [CH2]C(C)C(Br)CC + hydrogen atom ([H]) | 427 |

## CCC(Br)C(F)(F)F

| bond | radicals formed | enthalpy of homolysis (kJ/mol) |
| --- | --- | --- |
| C-C | methyl radical ([CH3]) + [CH2]C(Br)C(F)(F)F | 373 |
| C-C | ethyl radical ([CH2]C) + FC(F)(F)[CH]Br | 380 |
| C-Br | CC[CH]C(F)(F)F + bromine atom ([Br]) | 286 |
| C-C | CC[CH]Br + F[C](F)F | 400 |
| C-F | CCC(Br)[C](F)F + fluorine atom ([F]) | 518 |
| C-H | [CH2]CC(Br)C(F)(F)F + hydrogen atom ([H]) | 427 |
| C-H | C[CH]C(Br)C(F)(F)F + hydrogen atom ([H]) | 406 |
| C-H | CC[C](Br)C(F)(F)F + hydrogen atom ([H]) | 412 |

## CCC(Br)CC

| bond | radicals formed | enthalpy of homolysis (kJ/mol) |
| --- | --- | --- |
| C-C | methyl radical ([CH3]) + [CH2]C(Br)CC | 368 |
| C-C | ethyl radical ([CH2]C) + CC[CH]Br | 372 |
| C-Br | CC[CH]CC + bromine atom ([Br]) | 301 |
| C-H | [CH2]CC(Br)CC + hydrogen atom ([H]) | 426 |
| C-H | C[CH]C(Br)CC + hydrogen atom ([H]) | 401 |
| C-H | CC[C](Br)CC + hydrogen atom ([H]) | 409 |